# Calculated reaction enthalpies from bond strengths (isolated molecules, 298.15 K, bond dissociation enthalpies in kcal/mol, ±0.5 kcal/mol)

C1CC2CNC2CS1 + C (methane) -> CC12CSCCC1CN2 + [H][H] (hydrogen); broken C-H in C1CC2CNC2CS1 90.8, C-H in C (methane) 104.7; formed C-C in CC12CSCCC1CN2 84.5, H-H in [H][H] (hydrogen) 104.1; ΔH 195.5 - 188.6 = 6.9 kcal/mol

CC(=O)Oc1ccc(C)s1 + N (ammonia) -> CC(N)=O (acetamide) + Cc1ccc(O)s1; broken C-O in CC(=O)Oc1ccc(C)s1 58.1, N-H in N (ammonia) 107.2; formed C-N in CC(N)=O (acetamide) 98.0, O-H in Cc1ccc(O)s1 68.8; ΔH 165.3 - 166.8 = -1.5 kcal/mol

O=C(CS)Nc1cccc(F)c1 + ClCl (chlorine) -> O=C(CS)Nc1ccc(Cl)c(F)c1 + Cl (hydrogen chloride); broken C-H in O=C(CS)Nc1cccc(F)c1 115.9, Cl-Cl in ClCl (chlorine) 57.8; formed C-Cl in O=C(CS)Nc1ccc(Cl)c(F)c1 97.2, H-Cl in Cl (hydrogen chloride) 103.0; ΔH 173.7 - 200.2 = -26.5 kcal/mol